Tautomers, calculated (isolated molecules, 298.15 K, from a machine-learned potential, ±1.7 kJ/mol)

tautomer A: tautomer B; ΔH (A to B) (kJ/mol); ΔG (A to B) (kJ/mol)
C=CC=C(O)N(C)CC: C=CCC(=O)N(C)CC; -74; -77